# Computed heats of reaction (gas phase, 298.15 K, ±3 kJ/mol)

reaction,type,reaction enthalpy (kJ/mol)
C=CC1CCC(C(F)(F)F)CC1 + Br = CC(Br)C1CCC(C(F)(F)F)CC1,addition of hydrogen bromide to the C=C bond,-80
C=CC1CCC(C(F)(F)F)CC1 + ClCl = C=CC1(Cl)CCC(C(F)(F)F)CC1 + Cl,chlorination of a saturated carbon,-133
C=CC1CCC(Cl)CC1 + [H][H] = CCC1CCC(Cl)CC1,hydrogenation of the C=C bond,-125
C=CC1CCC(Cl)CC1 + O = OCCC1CCC(Cl)CC1,addition of water to the C=C bond,-34
C=CC1CCC(O)CC1 = C=CC1CCC(=O)CC1 + [H][H],loss of hydrogen from the alcohol,63
C=CC1CCC(O)CC1 + Br = OC1CCC(CCBr)CC1,addition of hydrogen bromide to the C=C bond,-71
C=CC1CCC(OC(C)=O)CC1 + O = CC(=O)OC1CCC(CCO)CC1,addition of water to the C=C bond,-34
C=CC1CCC(OC(C)=O)CC1 + Br = CC(=O)OC1CCC(CCBr)CC1,addition of hydrogen bromide to the C=C bond,-72
CC(=O)C1CCC(C=O)CC1 + ClCl = O=CC1CCC(C(=O)CCl)CC1 + Cl,chlorination of a saturated carbon,-104
CC(=O)C1CCC(C=O)CC1 + O = CC(O)(O)C1CCC(C=O)CC1,hydration of the carbonyl group,-21
CC(=O)C1CCC(N(C)C)CC1 + [H][H] = CC(O)C1CCC(N(C)C)CC1,hydrogenation of the C=O bond,-56
CC(=O)C1CCC(N(C)C)CC1 + NO = CC(=NO)C1CCC(N(C)C)CC1 + O,oxime formation,-46
CC(=O)C1CCC(S)CC1 + O = CC(O)(O)C1CCC(S)CC1,hydration of the carbonyl group,-22
CC(=O)C1CCC(S)CC1 + [H][H] = CC(O)C1CCC(S)CC1,hydrogenation of the C=O bond,-56
CC(=O)NC1CCC(C(C)=O)CC1 + CN = CN=C(C)C1CCC(NC(C)=O)CC1 + O,imine formation with methylamine,0
CC(=O)NC1CCC(C(C)=O)CC1 + ClCl = CC(=O)C1CCC(NC(=O)CCl)CC1 + Cl,chlorination of a saturated carbon,-114